Relaxed molecules, computed positions (Å). Atoms in the order of the SMILES, hydrogens last

**CS(=O)(=O)C#CCOc1ccccc1**

atom x y z
C1 0.826 -3.261 -0.389
S2 2.319 -2.581 -1.024
O3 2.240 -2.544 -2.448
O4 3.425 -3.205 -0.376
C5 2.211 -0.962 -0.456
C6 2.073 0.174 -0.071
C7 1.884 1.549 0.402
O8 0.801 1.663 1.298
C9 -0.462 1.523 0.785
C10 -1.493 1.647 1.715
C11 -2.810 1.536 1.301
C12 -3.111 1.298 -0.038
C13 -2.079 1.174 -0.955
C14 -0.747 1.283 -0.554
H15 0.852 -3.210 0.695
H16 0.808 -4.296 -0.726
H17 -0.013 -2.706 -0.798
H18 1.761 2.219 -0.452
H19 2.762 1.864 0.961
H20 -1.240 1.833 2.749
H21 -3.605 1.636 2.026
H22 -4.140 1.212 -0.360
H23 -2.298 0.988 -1.997
H24 0.035 1.167 -1.288

Angles: C1–S2–O3 109°, C1–S2–O4 109°, C1–S2–C5 101°, O3–S2–O4 121°, O3–S2–C5 108°, O4–S2–C5 108°, S2–C5–C6 177°, C5–C6–C7 179°, C6–C7–O8 112°, C7–O8–C9 117°, O8–C9–C10 115°, O8–C9–C14 125°, C10–C9–C14 120°, C9–C10–C11 120°, C10–C11–C12 120°, C11–C12–C13 119°, C12–C13–C14 121°, C9–C14–C13 119°

**Fc1cccc(OC(F)(F)F)c1**

atom x y z
F1 -0.248 1.199 3.268
C2 0.061 0.903 1.999
C3 1.146 1.527 1.410
C4 1.444 1.201 0.095
C5 0.683 0.281 -0.620
C6 -0.396 -0.315 0.017
O7 -1.247 -1.247 -0.563
C8 -1.063 -1.639 -1.838
F9 -1.148 -0.629 -2.704
F10 -2.012 -2.509 -2.121
F11 0.117 -2.228 -2.029
C12 -0.724 -0.015 1.332
H13 1.730 2.240 1.971
H14 2.286 1.671 -0.392
H15 0.938 0.047 -1.640
H16 -1.566 -0.487 1.814

Angles: F1–C2–C3 119°, F1–C2–C12 118°, C3–C2–C12 123°, C2–C3–C4 118°, C3–C4–C5 122°, C4–C5–C6 118°, C5–C6–O7 125°, C5–C6–C12 122°, O7–C6–C12 113°, C6–O7–C8 120°, O7–C8–F9 113°, O7–C8–F10 107°, O7–C8–F11 113°, F9–C8–F10 108°, F9–C8–F11 107°, F10–C8–F11 108°, C2–C12–C6 118°